Bonds broken and formed, computed (gas phase, 298.15 K, bond dissociation enthalpies in kJ/mol, from a machine-learned potential, ±2 kJ/mol)

COc1ccc(Cl)nc1 + OO -> Oc1ccc(Cl)nc1 + COO: ΔH -13 kJ/mol
  broken: C-O in COc1ccc(Cl)nc1 428, O-O in OO 210
  formed: C-O in Oc1ccc(Cl)nc1 467, O-O in COO 184

S=C(Nc1ccc(Cl)cc1)NC1CO1 + C -> CC1CO1 + NC(=S)Nc1ccc(Cl)cc1: ΔH -6 kJ/mol
  broken: C-N in S=C(Nc1ccc(Cl)cc1)NC1CO1 365, C-H in C 438
  formed: C-C in CC1CO1 405, N-H in NC(=S)Nc1ccc(Cl)cc1 404